Computed enthalpies of homolysis (gas phase, 298.15 K, some bonds left out, ±0.02 eV):

O=CC1CCC(CO)C1:

bond,radicals formed,enthalpy of homolysis (eV)
C-C,formyl radical ([CH]=O) + OCC1C[CH]CC1,3.580
C-C,O=CC1C[CH]CC1 + [CH2]O,3.709
C-O,[CH2]C1CCC(C=O)C1 + hydroxyl radical ([OH]),4.156
C-H,O=[C]C1CCC(CO)C1 + hydrogen atom ([H]),3.922
C-H,O=C[C]1CCC(CO)C1 + hydrogen atom ([H]),3.796
C-H,O=CC1[CH]CC(CO)C1 + hydrogen atom ([H]),4.244
C-H,O=CC1C[CH]C(CO)C1 + hydrogen atom ([H]),4.273
C-H,O=CC1CC[C](CO)C1 + hydrogen atom ([H]),4.158
C-H,O=CC1CCC([CH]O)C1 + hydrogen atom ([H]),4.053
O-H,[O]CC1CCC(C=O)C1 + hydrogen atom ([H]),4.619
C-H,O=CC1[CH]C(CO)CC1 + hydrogen atom ([H]),4.218

C#Cc1cocc1SC:

bond,radicals formed,enthalpy of homolysis (eV)
C-C,[C]#C + CSc1[c]coc1,6.408
C-S,C#Cc1[c]coc1 + C[S],4.080
C-S,C#Cc1cocc1[S] + methyl radical ([CH3]),2.866
C-H,[C]#Cc1cocc1SC + hydrogen atom ([H]),5.601
C-H,C#Cc1[c]occ1SC + hydrogen atom ([H]),5.203
C-H,C#Cc1co[c]c1SC + hydrogen atom ([H]),5.243
C-H,C#Cc1cocc1S[CH2] + hydrogen atom ([H]),4.138

C(#CCC1CC1)Cc1ccccc1:

bond,radicals formed,enthalpy of homolysis (eV)
C-C,[C]#CCc1ccccc1 + [CH2]C1CC1,5.283
C-C,[CH2]C#CCc1ccccc1 + [CH]1CC1,3.780
C-C,[C]#CCC1CC1 + benzyl radical ([CH2]c1ccccc1),4.837
C-C,[CH2]C#CCC1CC1 + phenyl radical ([c]1ccccc1),3.926
C-H,C(#CCc1ccccc1)[CH]C1CC1 + hydrogen atom ([H]),3.730
C-H,C(#CCc1ccccc1)C[C]1CC1 + hydrogen atom ([H]),4.632
C-H,C(#CCC1[CH]C1)Cc1ccccc1 + hydrogen atom ([H]),4.738
C-H,C(#CCC1CC1)[CH]c1ccccc1 + hydrogen atom ([H]),3.429
C-H,C(#CCC1CC1)Cc1[c]cccc1 + hydrogen atom ([H]),4.849
C-H,C(#CCC1CC1)Cc1c[c]ccc1 + hydrogen atom ([H]),4.881
C-H,C(#CCC1CC1)Cc1cc[c]cc1 + hydrogen atom ([H]),4.870

O=[N+]([O-])c1nc2ccc(CO)cc2[nH]1:

bond,radicals formed,enthalpy of homolysis (eV)
C-C,O=[N+]([O-])c1nc2cc[c]cc2[nH]1 + [CH2]O,4.328
C-O,[CH2]c1ccc2nc([N+](=O)[O-])[nH]c2c1 + hydroxyl radical ([OH]),3.497
C-H,O=[N+]([O-])c1nc2[c]cc(CO)cc2[nH]1 + hydrogen atom ([H]),4.996
C-H,O=[N+]([O-])c1nc2c[c]c(CO)cc2[nH]1 + hydrogen atom ([H]),4.912
C-H,O=[N+]([O-])c1nc2ccc([CH]O)cc2[nH]1 + hydrogen atom ([H]),3.533
O-H,[O]Cc1ccc2nc([N+](=O)[O-])[nH]c2c1 + hydrogen atom ([H]),4.545
C-H,O=[N+]([O-])c1nc2ccc(CO)[c]c2[nH]1 + hydrogen atom ([H]),5.000
N-H,O=[N+]([O-])C1=Nc2ccc(CO)cc2[N]1 + hydrogen atom ([H]),4.442
C-N,O=[N+][O-] + OCc1ccc2n[c][nH]c2c1,3.114

CC(C)C(O)=CC(=O)CCN:

bond,radicals formed,enthalpy of homolysis (eV)
C-C,methyl radical ([CH3]) + C[CH]C(O)=CC(=O)CCN,3.469
C-O,CC(C)[C]=CC(=O)CCN + hydroxyl radical ([OH]),5.180
C-C,[CH]=C(O)C(C)C + NCC[C]=O,4.767
C-C,CC(C)C(O)=C[C]=O + [CH2]CN,3.889
C-C,[CH2]C(=O)C=C(O)C(C)C + [CH2]N,3.367
C-N,[CH2]CC(=O)C=C(O)C(C)C + amino radical ([NH2]),3.760
C-H,[CH2]C(C)C(O)=CC(=O)CCN + hydrogen atom ([H]),4.438
C-H,C[C](C)C(O)=CC(=O)CCN + hydrogen atom ([H]),3.718
O-H,CC(C)C([O])=CC(=O)CCN + hydrogen atom ([H]),4.154
C-H,CC(C)C(O)=[C]C(=O)CCN + hydrogen atom ([H]),5.034
C-H,CC(C)C(O)=CC(=O)[CH]CN + hydrogen atom ([H]),4.062
C-H,CC(C)C(O)=CC(=O)C[CH]N + hydrogen atom ([H]),3.967
N-H,CC(C)C(O)=CC(=O)CC[NH] + hydrogen atom ([H]),4.369

CNc1ccc(N(C)C)cc1:

bond,radicals formed,enthalpy of homolysis (eV)
C-N,methyl radical ([CH3]) + CN(C)c1ccc([NH])cc1,2.890
C-N,C[NH] + CN(C)c1cc[c]cc1,4.307
C-N,CNc1cc[c]cc1 + C[N]C,4.039
C-N,C[N]c1ccc(NC)cc1 + methyl radical ([CH3]),2.811
C-H,[CH2]Nc1ccc(N(C)C)cc1 + hydrogen atom ([H]),3.936
N-H,C[N]c1ccc(N(C)C)cc1 + hydrogen atom ([H]),3.622
C-H,CNc1[c]cc(N(C)C)cc1 + hydrogen atom ([H]),4.866
C-H,CNc1c[c]c(N(C)C)cc1 + hydrogen atom ([H]),4.808
C-H,[CH2]N(C)c1ccc(NC)cc1 + hydrogen atom ([H]),3.883